Bond dissociation enthalpy by substituent, computed (gas phase, 298.15 K, from a machine-learned potential, ±2 kJ/mol)

substituent: molecule; product; bond dissociation enthalpy (kJ/mol)
amino: COc1ccccc1N; COc1cc[c]cc1N + [H]; 473.7
hydroxy: COc1ccccc1O; COc1cc[c]cc1O + [H]; 474.5
ethyl: CCc1ccccc1OC; CCc1c[c]ccc1OC + [H]; 474.5
aminomethyl: COc1ccccc1CN; COc1cc[c]cc1CN + [H]; 474.6
methyl: COc1ccccc1C; COc1cc[c]cc1C + [H]; 474.6
mercapto: COc1ccccc1S; COc1cc[c]cc1S + [H]; 475.3
carbamoyl: COc1ccccc1C(N)=O; COc1cc[c]cc1C(N)=O + [H]; 476.1
methylsulfonyl: COc1ccccc1S(C)(=O)=O; COc1cc[c]cc1S(C)(=O)=O + [H]; 477.7